## Conformers (computed, isolated molecules, atoms numbered as in the SMILES, hydrogens last, ±0.1 kcal/mol)

### O=C(O)[C@@H](Cl)CO

{"conformer": "1", "shape": "O1-C2-O3-H8 2°; O1-C2-C4-Cl5 -115°; C2-C4-C6-O7 62°; C4-C6-O7-H12 -74°; hydrogen bond O7-H···O1 2.25 Å", "delta_e_kcal_per_mol": 0.00}
{"conformer": "2", "shape": "O1-C2-O3-H8 -2°; O1-C2-C4-Cl5 -8°; C2-C4-C6-O7 -56°; C4-C6-O7-H12 -60°", "delta_e_kcal_per_mol": 1.57}
{"conformer": "3", "shape": "O1-C2-O3-H8 1°; O1-C2-C4-Cl5 167°; C2-C4-C6-O7 -60°; C4-C6-O7-H12 -61°", "delta_e_kcal_per_mol": 1.86}
{"conformer": "4", "shape": "O1-C2-O3-H8 -1°; O1-C2-C4-Cl5 -19°; C2-C4-C6-O7 176°; C4-C6-O7-H12 61°", "delta_e_kcal_per_mol": 1.89}
{"conformer": "5", "shape": "O1-C2-O3-H8 176°; O1-C2-C4-Cl5 99°; C2-C4-C6-O7 -62°; C4-C6-O7-H12 -70°; hydrogen bond O3-H···O7 1.84 Å", "delta_e_kcal_per_mol": 2.01}

### N#Cc1cc(Cc2ccccc2)cc(C2CC2)c1

{"conformer": "1", "shape": "C4-C5-C6-C7 137°; C5-C6-C7-C8 -69°; C13-C14-C15-C16 37°", "delta_e_kcal_per_mol": 0.00}
{"conformer": "2", "shape": "C4-C5-C6-C7 -120°; C5-C6-C7-C8 -121°; C13-C14-C15-C16 145°", "delta_e_kcal_per_mol": 0.22}
{"conformer": "3", "shape": "C4-C5-C6-C7 64°; C5-C6-C7-C8 -131°; C13-C14-C15-C16 37°", "delta_e_kcal_per_mol": 0.46}
{"conformer": "4", "shape": "C4-C5-C6-C7 -71°; C5-C6-C7-C8 107°; C13-C14-C15-C16 -145°", "delta_e_kcal_per_mol": 0.53}
{"conformer": "5", "shape": "C4-C5-C6-C7 72°; C5-C6-C7-C8 -104°; C13-C14-C15-C16 -33°", "delta_e_kcal_per_mol": 0.55}

### COc1ccnc(OC(C)=O)n1

{"conformer": "1", "shape": "C1-O2-C3-C4 179°; N6-C7-O8-C9 -103°; C7-O8-C9-C10 -177°", "delta_e_kcal_per_mol": 0.00}
{"conformer": "2", "shape": "C1-O2-C3-C4 179°; N6-C7-O8-C9 -95°; C7-O8-C9-C10 179°", "delta_e_kcal_per_mol": 0.01}
{"conformer": "3", "shape": "C1-O2-C3-C4 -179°; N6-C7-O8-C9 110°; C7-O8-C9-C10 175°", "delta_e_kcal_per_mol": 0.02}
{"conformer": "4", "shape": "C1-O2-C3-C4 -180°; N6-C7-O8-C9 -33°; C7-O8-C9-C10 -34°", "delta_e_kcal_per_mol": 2.94}
{"conformer": "5", "shape": "C1-O2-C3-C4 179°; N6-C7-O8-C9 135°; C7-O8-C9-C10 -28°", "delta_e_kcal_per_mol": 3.83}

### c1ncc2c(n1)[C@@H]1CCC[C@@H]1N2

{"conformer": "1", "shape": "differs in other angles", "delta_e_kcal_per_mol": 0.00}
{"conformer": "2", "shape": "differs in other angles", "delta_e_kcal_per_mol": 0.25}
{"conformer": "3", "shape": "differs in other angles", "delta_e_kcal_per_mol": 1.04}

### C1CCCC(O[C@@H]2[C@@H]3C[C@H](CCC4CCCC4)CO[C@@H]32)CCC1

{"conformer": "1", "shape": "C4-C5-O6-C7 69°; C5-O6-C7-C8 140°; C9-C10-C11-C12 -66°; C10-C11-C12-C13 -174°; C11-C12-C13-C14 179°", "delta_e_kcal_per_mol": 0.00}
{"conformer": "2", "shape": "C4-C5-O6-C7 170°; C5-O6-C7-C8 170°; C9-C10-C11-C12 57°; C10-C11-C12-C13 55°; C11-C12-C13-C14 58°", "delta_e_kcal_per_mol": 1.01}
{"conformer": "3", "shape": "C4-C5-O6-C7 -67°; C5-O6-C7-C8 180°; C9-C10-C11-C12 178°; C10-C11-C12-C13 -165°; C11-C12-C13-C14 -50°", "delta_e_kcal_per_mol": 1.31}
{"conformer": "4", "shape": "C4-C5-O6-C7 171°; C5-O6-C7-C8 170°; C9-C10-C11-C12 172°; C10-C11-C12-C13 -174°; C11-C12-C13-C14 67°", "delta_e_kcal_per_mol": 1.36}
{"conformer": "5", "shape": "C4-C5-O6-C7 72°; C5-O6-C7-C8 147°; C9-C10-C11-C12 59°; C10-C11-C12-C13 62°; C11-C12-C13-C14 -87°", "delta_e_kcal_per_mol": 2.14}

### C#C[C@@H](Cl)CC(=O)O

{"conformer": "1", "shape": "C2-C3-C5-C6 169°; C3-C5-C6-O7 -29°; C5-C6-O8-H13 177°", "delta_e_kcal_per_mol": 0.00}
{"conformer": "2", "shape": "C2-C3-C5-C6 70°; C3-C5-C6-O7 23°; C5-C6-O8-H13 -177°", "delta_e_kcal_per_mol": 0.33}
{"conformer": "3", "shape": "C2-C3-C5-C6 178°; C3-C5-C6-O7 135°; C5-C6-O8-H13 -180°", "delta_e_kcal_per_mol": 0.70}
{"conformer": "4", "shape": "C2-C3-C5-C6 61°; C3-C5-C6-O7 -134°; C5-C6-O8-H13 180°", "delta_e_kcal_per_mol": 0.97}
{"conformer": "5", "shape": "C2-C3-C5-C6 -61°; C3-C5-C6-O7 9°; C5-C6-O8-H13 -179°", "delta_e_kcal_per_mol": 2.54}